# Reaction energies, computed (isolated molecules, 298.15 K, machine-learned potential, ±0.7 kcal/mol)

reaction: type | heat of reaction (kcal/mol) | ΔG (kcal/mol)
- ethane, CC + CCN1CCN(C2CC2)CC1 ⇌ CC(C)N1CCN(C2CC2)CC1 + methane, C: reverse of the exchange of groups with methane | -3.4 | -2.3
- CCCN1CCN(C(C)C)CC1 ⇌ CC(C)N1CCN(C2CC2)CC1 + hydrogen, [H][H]: reverse of the opening of the three-membered ring with hydrogen | 34.4 | 26.6
- CC(c1cocn1)C(F)(F)F + methyl formate, COC=O ⇌ COC(=O)C(c1cocn1)C(F)(F)F + methane, C: reverse of the exchange of groups with methane | -3.6 | -1.5
- COC(=O)C(c1ncoc1[N+](=O)[O-])C(F)(F)F + water, O ⇌ COC(=O)C(c1cocn1)C(F)(F)F + nitric acid, O[N+](=O)[O-]: reverse of the nitration of the aromatic ring with nitric acid | 20.0 | 18.3
- [N-]=[N+]=NC(=O)C(Cl)Cl + hydrogen chloride, Cl ⇌ [N-]=[N+]=NC(=O)CCl + chlorine, ClCl: reverse of the chlorination of a saturated carbon | 23.9 | 23.2
- NC(=O)CCl + nitrogen, N#N ⇌ [N-]=[N+]=NC(=O)CCl + hydrogen, [H][H]: reverse of the reduction of the azide with hydrogen | 87.3 | 89.2
- Oc1cc2cccc(Cl)c2o1 + hydrogen chloride, Cl ⇌ Oc1cc2ccccc2o1 + chlorine, ClCl: reverse of the chlorination of the aromatic ring | 27.8 | 27.3
- O=[N+]([O-])c1ccc2cc(O)oc2c1 + water, O ⇌ Oc1cc2ccccc2o1 + nitric acid, O[N+](=O)[O-]: reverse of the nitration of the aromatic ring with nitric acid | 31.3 | 29.9